Calculated bonds broken and formed (gas phase, 298.15 K, bond dissociation enthalpies in kJ/mol, machine-learned potential, ±2 kJ/mol)

CCC(C)NC(C)=O + hydrogen sulfide, S -> CC(=O)NS + butane, CCCC; broken N-C in CCC(C)NC(C)=O 400, S-H in hydrogen sulfide, S 380; formed N-S in CC(=O)NS 304, C-H in butane, CCCC 413; ΔH 780 - 717 = 63 kJ/mol